## Computed conformers of C=C[C@H](CN)C[C@H](Br)C=C (gas phase, atoms numbered as in the SMILES, hydrogens last, ±0.1 kcal/mol)

{"conformer": "1", "shape": "C1-C2-C3-C4 -117°; C2-C3-C4-N5 63°; C3-C4-N5-H17 63°; C2-C3-C6-C7 -62°; C3-C6-C7-Br8 -65°", "relative_energy_kcal_per_mol": 0.00}
{"conformer": "2", "shape": "C1-C2-C3-C4 -134°; C2-C3-C4-N5 56°; C3-C4-N5-H17 177°; C2-C3-C6-C7 -63°; C3-C6-C7-Br8 -65°", "relative_energy_kcal_per_mol": 1.37}
{"conformer": "3", "shape": "C1-C2-C3-C4 -122°; C2-C3-C4-N5 176°; C3-C4-N5-H17 -163°; C2-C3-C6-C7 -58°; C3-C6-C7-Br8 -64°", "relative_energy_kcal_per_mol": 1.39}
{"conformer": "4", "shape": "C1-C2-C3-C4 109°; C2-C3-C4-N5 -66°; C3-C4-N5-H17 52°; C2-C3-C6-C7 -68°; C3-C6-C7-Br8 -67°", "relative_energy_kcal_per_mol": 1.48}
{"conformer": "5", "shape": "C1-C2-C3-C4 -113°; C2-C3-C4-N5 -69°; C3-C4-N5-H17 71°; C2-C3-C6-C7 178°; C3-C6-C7-Br8 -179°", "relative_energy_kcal_per_mol": 1.70}